## Bond dissociation enthalpies (computed, isolated molecules, 298.15 K, from a machine-learned potential, ±0.5 kcal/mol)

### C=C(C)C(O)CC=O

| bond | radicals formed | bond dissociation enthalpy (kcal/mol) |
| --- | --- | --- |
| C-H | [CH]=C(C)C(O)CC=O + [H] | 111.4 |
| O-H | C=C(C)C([O])CC=O + [H] | 108.6 |
| C-C | C=[C]C(O)CC=O + [CH3] | 100.8 |
| C-C | C=[C]C + O=CC[CH]O | 94.3 |
| C-H | C=C(C)C(O)[CH]C=O + [H] | 93.3 |
| C-H | C=C(C)C(O)C[C]=O + [H] | 89.9 |
| C-H | [CH2]C(=C)C(O)CC=O + [H] | 88.3 |
| C-C | [CH2]C(O)C(=C)C + [CH]=O | 85.6 |
| C-O | C=C(C)[CH]CC=O + [OH] | 84.1 |
| C-H | C=C(C)[C](O)CC=O + [H] | 81.5 |
| C-C | C=C(C)[CH]O + [CH2]C=O | 67.2 |

### C=C(C)CC(O)C(N)=O

| bond | radicals formed | bond dissociation enthalpy (kcal/mol) |
| --- | --- | --- |
| N-H | C=C(C)CC(O)C([NH])=O + [H] | 113.2 |
| C-H | [CH]=C(C)CC(O)C(N)=O + [H] | 112.2 |
| O-H | C=C(C)CC([O])C(N)=O + [H] | 105.9 |
| C-N | C=C(C)CC(O)[C]=O + [NH2] | 101.7 |
| C-C | C=[C]C + [CH2]C(O)C(N)=O | 99.9 |
| C-C | C=[C]CC(O)C(N)=O + [CH3] | 98.9 |
| C-O | C=C(C)C[CH]C(N)=O + [OH] | 91.9 |
| C-H | [CH2]C(=C)CC(O)C(N)=O + [H] | 88.6 |
| C-H | C=C(C)[CH]C(O)C(N)=O + [H] | 87.2 |
| C-C | C=C(C)C[CH]O + N[C]=O | 84.3 |
| C-H | C=C(C)C[C](O)C(N)=O + [H] | 82.8 |
| C-C | [CH2]C(=C)C + NC(=O)[CH]O | 63.7 |

### C=C(C)CC(O)Cl

| bond | radicals formed | bond dissociation enthalpy (kcal/mol) |
| --- | --- | --- |
| C-H | [CH]=C(C)CC(O)Cl + [H] | 111.5 |
| O-H | C=C(C)CC([O])Cl + [H] | 106.1 |
| C-C | C=[C]CC(O)Cl + [CH3] | 99.8 |
| C-C | C=[C]C + [CH2]C(O)Cl | 99.0 |
| C-O | C=C(C)C[CH]Cl + [OH] | 96.7 |
| C-H | C=C(C)C[C](O)Cl + [H] | 95.0 |
| C-H | [CH2]C(=C)CC(O)Cl + [H] | 88.4 |
| C-H | C=C(C)[CH]C(O)Cl + [H] | 87.7 |
| C-Cl | C=C(C)C[CH]O + [Cl] | 82.9 |
| C-C | [CH2]C(=C)C + O[CH]Cl | 75.3 |